# Effects of one substituent (calculated, gas phase, 298.15 K, ±0.02 eV)

## Deprotonation enthalpy

substituent	molecule	product	deprotonation enthalpy (eV)
cyano	CC(=O)CC(O)C#N	CC(=O)C[C-](O)C#N	15.927
nitro	CC(=O)CC(O)[N+](=O)[O-]	CC(=O)C[C-](O)[N+](=O)[O-]	14.764
methylsulfonyl	CC(=O)CC(O)S(C)(=O)=O	CC(=O)C[C-](O)S(C)(=O)=O	15.844
carboxy	CC(=O)CC(O)C(=O)O	CC(=O)C[C-](O)C(=O)O	15.621
carbamoyl	CC(=O)CC(O)C(N)=O	CC(=O)C[C-](O)C(N)=O	15.911
methoxycarbonyl	COC(=O)C(O)CC(C)=O	COC(=O)[C-](O)CC(C)=O	15.714
formyl	CC(=O)CC(O)C=O	CC(=O)C[C-](O)C=O	15.233
acetyl	CC(=O)CC(O)C(C)=O	CC(=O)C[C-](O)C(C)=O	15.435

substituent	molecule	product	deprotonation enthalpy (eV)
methylsulfonyl	CS(=O)(=O)CCN	CS(=O)(=O)[CH-]CN	15.791
methoxycarbonyl	COC(=O)CCN	COC(=O)[CH-]CN	15.979
carbamoyl	NCCC(N)=O	NC[CH-]C(N)=O	16.139
acetyl	CC(=O)CCN	CC(=O)[CH-]CN	15.757
carboxy	NCCC(=O)O	NC[CH-]C(=O)O	15.858
formyl	NCCC=O	NC[CH-]C=O	15.649
cyano	N#CCCN	N#C[CH-]CN	16.053
nitro	NCC[N+](=O)[O-]	NC[CH-][N+](=O)[O-]	15.328

## Proton affinity

substituent	molecule	product	proton affinity (eV)
methoxymethyl	COCCNC(=O)C(N)CC(C)=O	COCCNC(=[OH+])C(N)CC(C)=O	9.945
carbamoyl	CC(=O)CC(N)C(=O)NCC(N)=O	CC(=O)CC(N)C(=[OH+])NCC(N)=O	9.804
chloromethyl	CC(=O)CC(N)C(=O)NCCCl	CC(=O)CC(N)C(=[OH+])NCCCl	9.774
ethyl	CCCNC(=O)C(N)CC(C)=O	CCCNC(=[OH+])C(N)CC(C)=O	9.886
fluoromethyl	CC(=O)CC(N)C(=O)NCCF	CC(=O)CC(N)C(=[OH+])NCCF	9.765
aminomethyl	CC(=O)CC(N)C(=O)NCCN	CC(=O)CC(N)C(=[OH+])NCCN	10.042
carboxy	CC(=O)CC(N)C(=O)NCC(=O)O	CC(=O)CC(N)C(=[OH+])NCC(=O)O	9.665
H	CNC(=O)C(N)CC(C)=O	CNC(=[OH+])C(N)CC(C)=O	9.843